**Tautomeric equilibria (computed, isolated molecules, 298.15 K, ±0.8 kcal/mol)**

| tautomer A | tautomer B | ΔH (A to B) (kcal/mol) | ΔG (A to B) (kcal/mol) |
| --- | --- | --- | --- |
| C#CCN=C(O)C(CCc1ccccc1)C(=N)O | C#CCNC(=O)C(CCc1ccccc1)C(N)=O | -28.1 | -28.8 |
| C#CCNC(=O)C(CCc1ccccc1)C(=N)O | C#CCNC(=O)C(CCc1ccccc1)C(N)=O | -14.6 | -14.0 |
| C#CCN=C(O)C(CCc1ccccc1)=C(N)O | C#CCNC(=O)C(CCc1ccccc1)C(N)=O | -20.9 | -22.5 |
| C#CCNC(=O)C(CCc1ccccc1)=C(N)O | C#CCNC(=O)C(CCc1ccccc1)C(N)=O | -16.8 | -17.1 |